## Binding of pairs of molecules, calculated (isolated molecules, best geometry found, against the relaxed molecules far apart, ±0.1 kcal/mol)

{"pair": "[C-]#[N+]CS with phenol (Oc1ccccc1)", "binding_energy_kcal_per_mol": 8.2, "closest_contact": "C···H 2.24 Å"}
{"pair": "CC(=O)C=O with toluene (Cc1ccccc1)", "binding_energy_kcal_per_mol": 5.6, "closest_contact": "O···H 2.47 Å"}

20
[C-]#[N+]CS and Oc1ccccc1, binding energy 8.2 kcal/mol
C 2.231 -0.038 -2.105
N 2.516 -0.174 -0.980
C 2.730 -0.355 0.415
S 1.983 0.937 1.427
H 2.339 -1.330 0.692
H 3.798 -0.328 0.612
H 0.715 0.561 1.210
O -0.565 1.149 -2.226
C -0.956 0.551 -1.071
C -0.726 -0.798 -0.809
C -1.138 -1.347 0.402
C -1.791 -0.565 1.348
C -2.037 0.777 1.068
C -1.621 1.338 -0.133
H 0.159 0.648 -2.621
H -0.231 -1.410 -1.550
H -0.957 -2.395 0.598
H -2.112 -0.995 2.285
H -2.548 1.395 1.792
H -1.789 2.381 -0.355

24
CC(=O)C=O and Cc1ccccc1, binding energy 5.6 kcal/mol
C 2.549 -1.400 0.364
C 2.153 -0.144 -0.347
O 2.530 0.968 -0.047
C 1.244 -0.290 -1.562
O 0.910 -1.363 -1.995
H 3.111 -2.037 -0.319
H 1.657 -1.955 0.650
H 3.151 -1.155 1.233
H 0.947 0.668 -2.017
C -0.335 2.338 1.038
C -0.941 1.063 0.523
C -0.760 -0.141 1.207
C -1.303 -1.327 0.724
C -2.036 -1.330 -0.458
C -2.227 -0.137 -1.146
C -1.684 1.046 -0.658
H -0.301 2.342 2.126
H -0.909 3.203 0.709
H 0.687 2.450 0.674
H -0.196 -0.144 2.131
H -1.156 -2.248 1.271
H -2.453 -2.251 -0.838
H -2.797 -0.129 -2.065
H -1.842 1.972 -1.197